Proton affinity by substituent (computed, isolated molecules, 298.15 K, ±0.5 kcal/mol)

{"substituent": "cyano", "molecule": "COC(=O)c1cc(C#N)ccn1", "product": "COC(=O)c1cc(C#N)cc[nH+]1", "proton_affinity_kcal_per_mol": 214.6}
{"substituent": "acetamido", "molecule": "COC(=O)c1cc(NC(C)=O)ccn1", "product": "COC(=O)c1cc(NC(C)=O)cc[nH+]1", "proton_affinity_kcal_per_mol": 232.5}
{"substituent": "isopropyl", "molecule": "COC(=O)c1cc(C(C)C)ccn1", "product": "COC(=O)c1cc(C(C)C)cc[nH+]1", "proton_affinity_kcal_per_mol": 230.7}
{"substituent": "methoxy", "molecule": "COC(=O)c1cc(OC)ccn1", "product": "COC(=O)c1cc(OC)cc[nH+]1", "proton_affinity_kcal_per_mol": 232.0}
{"substituent": "chloro", "molecule": "COC(=O)c1cc(Cl)ccn1", "product": "COC(=O)c1cc(Cl)cc[nH+]1", "proton_affinity_kcal_per_mol": 222.5}
{"substituent": "trifluoromethyl", "molecule": "COC(=O)c1cc(C(F)(F)F)ccn1", "product": "COC(=O)c1cc(C(F)(F)F)cc[nH+]1", "proton_affinity_kcal_per_mol": 217.6}
{"substituent": "formyl", "molecule": "COC(=O)c1cc(C=O)ccn1", "product": "COC(=O)c1cc(C=O)cc[nH+]1", "proton_affinity_kcal_per_mol": 219.8}
{"substituent": "fluoro", "molecule": "COC(=O)c1cc(F)ccn1", "product": "COC(=O)c1cc(F)cc[nH+]1", "proton_affinity_kcal_per_mol": 221.8}
{"substituent": "benzyl", "molecule": "COC(=O)c1cc(Cc2ccccc2)ccn1", "product": "COC(=O)c1cc(Cc2ccccc2)cc[nH+]1", "proton_affinity_kcal_per_mol": 231.6}
{"substituent": "aminomethyl", "molecule": "COC(=O)c1cc(CN)ccn1", "product": "COC(=O)c1cc(CN)cc[nH+]1", "proton_affinity_kcal_per_mol": 231.5}
{"substituent": "methoxycarbonyl", "molecule": "COC(=O)c1ccnc(C(=O)OC)c1", "product": "COC(=O)c1cc[nH+]c(C(=O)OC)c1", "proton_affinity_kcal_per_mol": 224.1}
{"substituent": "hydroxy", "molecule": "COC(=O)c1cc(O)ccn1", "product": "COC(=O)c1cc(O)cc[nH+]1", "proton_affinity_kcal_per_mol": 228.7}